Computed geometry (isolated molecules, Å, at the energy minimum)

CC(=O)N(CO)[C@@]1(/C=N\O)O[C@@H](CO)[C@H]2SCO[C@@]21O, C10H16N2O7S:

36
CC(=O)N(CO)[C@@]1(/C=N\O)O[C@@H](CO)[C@H]2SCO[C@@]21O C10H16N2O7S
O -1.35 0.02 0.56
H 2.35 2.91 -1.35
H 2.99 -3.24 -0.68
H -0.02 -1.28 2.36
O 0.04 -2.21 2.11
H 1.39 -4.01 -0.74
C -1.14 -0.45 -1.85
H -1.57 1.10 3.14
C -0.56 2.05 -0.09
H -1.54 -2.16 0.78
C -1.30 1.38 1.04
C 1.97 -3.20 -0.30
S 0.37 3.58 -0.13
H -2.33 1.74 1.06
H -0.52 2.46 2.71
C -0.77 1.42 2.47
O -3.06 0.64 -1.39
H -0.54 -0.99 -2.58
C -0.47 -2.37 0.83
H -0.31 -3.41 0.55
C 0.46 1.02 -0.55
N 0.19 -1.52 -0.16
C 1.29 2.86 -1.58
H 2.14 0.30 -0.12
H 1.00 0.73 2.06
N -2.29 -0.10 -2.29
O 0.32 0.56 2.73
H 1.97 -3.34 0.78
O 0.88 1.50 -1.78
C 1.40 -1.86 -0.68
O 2.02 -1.10 -1.42
H -3.85 0.79 -1.91
H -1.28 2.09 -0.90
H 1.06 3.40 -2.49
C -0.46 -0.25 -0.51
O 1.53 0.91 0.33

Rotational constants (GHz): 0.435, 0.299, 0.292

C=CC[C@@H](CO)CCN, C7H15NO:

24
C=CC[C@@H](CO)CCN C7H15NO
H -0.63 -0.03 -1.29
H 0.46 -2.26 -0.99
H -1.92 1.31 1.37
C -1.61 -1.12 0.21
H -0.85 -2.26 1.60
O -1.50 -1.56 1.56
H 0.87 1.29 0.15
H -0.92 2.79 -0.94
H -2.39 2.93 -0.28
N -1.64 2.28 -0.45
C -0.37 -0.40 -0.29
H 1.14 -1.71 0.54
C 3.19 -0.64 -0.67
H 3.43 -0.96 0.33
C 0.01 0.78 0.59
H 1.77 -0.44 -2.18
H 0.34 0.40 1.56
C 1.97 -0.78 -1.17
H 3.99 -0.19 -1.25
H -0.73 2.58 1.47
H -2.47 -0.45 0.19
C 0.81 -1.38 -0.44
C -1.11 1.78 0.83
H -1.84 -1.97 -0.45

Rotational constants (GHz): 1.827, 1.051, 0.777

N=C(CCCl)OCB(O)O, C4H9BClNO3:

19
N=C(CCCl)OCB(O)O C4H9BClNO3
H 1.86 -0.78 -2.38
H -2.37 0.28 0.43
C 0.91 -1.69 -0.66
N -1.22 -0.41 -0.88
C 2.13 -1.20 -1.41
H 1.22 -2.11 0.30
O -1.48 2.34 2.65
H 0.58 2.25 1.05
C -0.19 1.61 0.61
H -1.45 -1.18 -1.50
O 0.50 0.35 0.42
H 0.40 -2.46 -1.23
O -2.53 0.74 1.27
B -1.47 1.53 1.55
H -0.45 2.01 -0.37
H -2.31 2.26 3.13
H 2.68 -0.46 -0.84
C -0.05 -0.55 -0.40
Cl 3.24 -2.55 -1.73

Rotational constants (GHz): 3.416, 0.388, 0.364

CC(=O)CNCC=O, C5H9NO2:

17
CC(=O)CNCC=O C5H9NO2
C 0.20 1.61 -2.50
N -0.16 1.27 -0.11
H 0.88 1.53 -3.36
C -0.03 0.35 0.99
C -0.52 -1.07 0.73
H 0.77 -0.11 -1.47
C 0.69 0.96 -1.24
H 0.79 -2.21 1.97
H 1.71 1.31 -1.05
H 1.02 0.30 1.30
O -1.09 -1.36 -0.29
H -0.58 0.73 1.85
H -0.75 -3.01 1.59
H -0.67 -1.69 2.78
C -0.28 -2.06 1.84
O -0.87 2.16 -2.59
H -1.12 1.31 -0.44

Rotational constants (GHz): 5.133, 1.003, 0.937

OCCc1ccnnc1[C@@H](Br)CO, C8H11BrN2O2:

24
OCCc1ccnnc1[C@@H](Br)CO C8H11BrN2O2
H -0.14 -2.53 1.33
H -3.98 -0.09 -0.03
H 1.33 -1.50 2.94
C -2.03 -0.86 0.52
C 1.32 1.50 -2.14
C -0.32 0.12 -0.77
C 1.10 0.31 -1.22
H 0.76 1.35 -3.06
O 1.38 0.33 1.97
Br 1.67 -1.29 -2.21
C 0.69 -0.85 2.34
H 2.38 1.56 -2.37
H 1.21 -1.78 0.49
H 1.76 0.36 -0.35
H -2.41 -1.53 1.29
C -0.68 -0.78 0.26
C 0.31 -1.57 1.06
N -1.21 0.87 -1.41
H -0.00 2.70 -1.48
N -2.51 0.79 -1.14
O 0.96 2.70 -1.50
H -0.20 -0.61 2.92
C -2.91 -0.06 -0.20
H 1.52 0.87 2.75

Rotational constants (GHz): 0.658, 0.479, 0.413

C[S@@](=O)[C@@H](CBr)CC=O, C5H9BrO2S:

18
C[S@@](=O)[C@@H](CBr)CC=O C5H9BrO2S
H 1.43 1.12 1.72
H 2.21 -0.02 0.58
H -0.88 0.56 0.96
C -0.23 -1.11 -0.25
O 1.28 0.95 -1.82
C 1.89 1.01 0.74
H -1.04 -1.70 -0.68
H 0.60 -1.20 -0.95
H -1.59 0.50 -2.02
C -1.79 0.74 -0.98
O 0.18 -1.26 2.12
Br -3.42 -0.21 -0.50
C 0.15 -1.80 1.04
H -2.02 1.79 -0.89
H 0.40 -2.87 0.94
S 0.73 1.47 -0.54
C -0.64 0.34 -0.08
H 2.74 1.68 0.63

Rotational constants (GHz): 1.401, 0.547, 0.435